# Reaction enthalpies from bond strengths (computed, isolated molecules, 298.15 K, bond dissociation enthalpies in kJ/mol, from a machine-learned potential, ±2 kJ/mol)

CCCS(=O)(=O)NCc1ccccc1 + F -> FCc1ccccc1 + CCCS(N)(=O)=O; broken C-N in CCCS(=O)(=O)NCc1ccccc1 323.8, F-H in F 570.3; formed C-F in FCc1ccccc1 414.0, N-H in CCCS(N)(=O)=O 443.0; ΔH 894.1 - 857.0 = 37.1 kJ/mol

CCNS(=O)(=O)CC=O + CCl -> C + O=CCS(=O)(=O)NCCCl; broken H-C in CCNS(=O)(=O)CC=O 428.2, C-Cl in CCl 349.7; formed H-C in C 438.0, C-Cl in O=CCS(=O)(=O)NCCCl 355.6; ΔH 777.9 - 793.6 = -15.7 kJ/mol